## Bond strengths of C#Cc1cc(Cl)c2c(c1C(F)(F)F)COCC2C, computed (isolated molecules, 298.15 K, ±0.03 eV)

bond: radicals formed | bond dissociation enthalpy (eV)
C-C: [C]#C + CC1COCc2c(C(F)(F)F)[c]cc(Cl)c21 | 5.868
C-Cl: C#Cc1c[c]c2c(c1C(F)(F)F)COCC2C + [Cl] | 4.160
C-C: C#Cc1[c]c2c(c(Cl)c1)C(C)COC2 + F[C](F)F | 4.554
C-F: C#Cc1cc(Cl)c2c(c1[C](F)F)COCC2C + [F] | 5.069
C-C: C#Cc1cc(Cl)c2c(c1C(F)(F)F)COC[CH]2 + [CH3] | 3.285
C-H: [C]#Cc1cc(Cl)c2c(c1C(F)(F)F)COCC2C + [H] | 5.739
C-H: C#Cc1[c]c(Cl)c2c(c1C(F)(F)F)COCC2C + [H] | 5.032
C-H: C#Cc1cc(Cl)c2c(c1C(F)(F)F)[CH]OCC2C + [H] | 3.542
C-H: C#Cc1cc(Cl)c2c(c1C(F)(F)F)CO[CH]C2C + [H] | 4.194
C-H: C#Cc1cc(Cl)c2c(c1C(F)(F)F)COC[C]2C + [H] | 3.828
C-H: C#Cc1cc(Cl)c2c(c1C(F)(F)F)COCC2[CH2] + [H] | 4.427